# Electron affinities of radicals (computed, isolated molecules, 298.15 K, ±1.9 kJ/mol)

{"radical": "[O]Cc1coc(Br)n1", "anion": "[O-]Cc1coc(Br)n1", "electron_affinity_kj_per_mol": 230.3}
{"radical": "[NH]C(=S)CCC(=O)O", "anion": "[NH-]C(=S)CCC(=O)O", "electron_affinity_kj_per_mol": 350.3}
{"radical": "NC(=S)C[CH]C(=O)O", "anion": "NC(=S)C[CH-]C(=O)O", "electron_affinity_kj_per_mol": 242.9}
{"radical": "NC(=S)CCC([O])=O", "anion": "NC(=S)CCC(=O)[O-]", "electron_affinity_kj_per_mol": 410.3}
{"radical": "CCCC(C)[CH]C=O", "anion": "CCCC(C)[CH-]C=O", "electron_affinity_kj_per_mol": 180.5}
{"radical": "[CH2]C(=O)CC=[O+][O-]", "anion": "[CH2-]C(=O)CC=[O+][O-]", "electron_affinity_kj_per_mol": 245.3}
{"radical": "CC(=O)[CH]C=[O+][O-]", "anion": "CC(=O)[CH-]C=[O+][O-]", "electron_affinity_kj_per_mol": 245.7}
{"radical": "Cc1nc(C[O])no1", "anion": "Cc1nc(C[O-])no1", "electron_affinity_kj_per_mol": 216.5}
{"radical": "C[N]C1CCOC1", "anion": "C[N-]C1CCOC1", "electron_affinity_kj_per_mol": 96.8}
{"radical": "[CH2]C(=O)OCCl", "anion": "[CH2-]C(=O)OCCl", "electron_affinity_kj_per_mol": 217.6}
{"radical": "CCc1cc([NH])on1", "anion": "CCc1cc([NH-])on1", "electron_affinity_kj_per_mol": 196.0}
{"radical": "O=C1OC(O)C[C]1O", "anion": "O=C1OC(O)C[C-]1O", "electron_affinity_kj_per_mol": 143.2}
{"radical": "[O]C1CC(O)OC1=O", "anion": "O=C1OC(O)CC1[O-]", "electron_affinity_kj_per_mol": 313.4}
{"radical": "N#C[CH]C=NCC(=O)O", "anion": "N#C[CH-]C=NCC(=O)O", "electron_affinity_kj_per_mol": 316.8}
{"radical": "N#CCC=N[CH]C(=O)O", "anion": "N#CCC=N[CH-]C(=O)O", "electron_affinity_kj_per_mol": 253.3}
{"radical": "N#CCC=NCC([O])=O", "anion": "N#CCC=NCC(=O)[O-]", "electron_affinity_kj_per_mol": 388.2}